Proton affinities (computed, isolated molecules, 298.15 K, machine-learned potential, ±2 kJ/mol)

CNC(=O)CN[N+](=O)[O-]

| ion formed | atom | proton affinity (kJ/mol) |
| --- | --- | --- |
| CNC(=[OH+])CN[N+](=O)[O-] | O | 874 |
| CNC(=O)C[NH2+][N+](=O)[O-] | N | 817 |

CC(=O)NCOP(=O)(O)O

| ion formed | atom | proton affinity (kJ/mol) |
| --- | --- | --- |
| CC(=O)NCOP(O)(O)=[OH+] | O | 907 |
| CC(=[OH+])NCOP(=O)(O)O | O | 869 |

Oc1cccc(O)c1

| ion formed | atom | proton affinity (kJ/mol) |
| --- | --- | --- |
| Oc1cccc([OH2+])c1 | O | 745 |

C=CC(SC=C[SiH3])P(C)C

| ion formed | atom | proton affinity (kJ/mol) |
| --- | --- | --- |
| C=CC(SC=C[SiH3])[PH+](C)C | P | 951 |
| C=CC([SH+]C=C[SiH3])P(C)C | S | 849 |

CC(C)(C)C1CC(C(N)=O)OC1=O

| ion formed | atom | proton affinity (kJ/mol) |
| --- | --- | --- |
| CC(C)(C)C1CC(C(N)=[OH+])OC1=O | O | 859 |
| CC(C)(C)C1CC(C(N)=O)OC1=[OH+] | O | 852 |
| CC(C)(C)C1CC(C(N)=O)[OH+]C1=O | O | 805 |

COP(OC)OC[SiH3]

| ion formed | atom | proton affinity (kJ/mol) |
| --- | --- | --- |
| CO[PH+](OC)OC[SiH3] | P | 936 |
| COP(OC)[OH+]C[SiH3] | O | 831 |
| COP(OC[SiH3])[OH+]C | O | 828 |